## Enthalpies of homolysis (computed, isolated molecules, 298.15 K, some bonds left out, machine-learned potential, ±3 kJ/mol)

### COC(=O)c1cccc(C=CCC(N)=O)c1

bond  radicals formed                        enthalpy of homolysis (kJ/mol)
C-O   [CH3] + NC(=O)CC=Cc1cccc(C([O])=O)c1   367.8
C-O   C[O] + NC(=O)CC=Cc1cccc([C]=O)c1       421.9
C-C   CO[C]=O + NC(=O)CC=Cc1c[c]ccc1         450.6
C-C   COC(=O)c1c[c]ccc1 + [CH]=CCC(N)=O      492.1
C-C   [CH]=Cc1cccc(C(=O)OC)c1 + [CH2]C(N)=O  409.9
C-C   [CH2]C=Cc1cccc(C(=O)OC)c1 + N[C]=O     286.5
C-N   COC(=O)c1cccc(C=CC[C]=O)c1 + [NH2]     414.5
C-H   COC(=O)c1[c]ccc(C=CCC(N)=O)c1 + [H]    477.9
C-H   COC(=O)c1c[c]cc(C=CCC(N)=O)c1 + [H]    472.7
C-H   COC(=O)c1cc[c]c(C=CCC(N)=O)c1 + [H]    469.1
C-H   COC(=O)c1cccc([C]=CCC(N)=O)c1 + [H]    440.3
C-H   COC(=O)c1cccc(C=[C]CC(N)=O)c1 + [H]    452.3
C-H   COC(=O)c1cccc(C=C[CH]C(N)=O)c1 + [H]   326.4
N-H   COC(=O)c1cccc(C=CCC([NH])=O)c1 + [H]   473.3
C-H   COC(=O)c1[c]c(C=CCC(N)=O)ccc1 + [H]    463.8

### COC(=O)c1cccc(C=CCN)c1

bond  radicals formed                    enthalpy of homolysis (kJ/mol)
C-O   [CH3] + NCC=Cc1cccc(C([O])=O)c1    365.8
C-O   C[O] + NCC=Cc1cccc([C]=O)c1        420.6
C-C   CO[C]=O + NCC=Cc1c[c]ccc1          451.2
C-C   COC(=O)c1c[c]ccc1 + [CH]=CCN       489.8
C-C   [CH]=Cc1cccc(C(=O)OC)c1 + [CH2]N   392.2
C-N   [CH2]C=Cc1cccc(C(=O)OC)c1 + [NH2]  278.7
C-H   [CH2]OC(=O)c1cccc(C=CCN)c1 + [H]   414.9
C-H   COC(=O)c1[c]ccc(C=CCN)c1 + [H]     477.1
C-H   COC(=O)c1c[c]cc(C=CCN)c1 + [H]     472.0
C-H   COC(=O)c1cc[c]c(C=CCN)c1 + [H]     469.9
C-H   COC(=O)c1cccc([C]=CCN)c1 + [H]     437.2
C-H   COC(=O)c1cccc(C=[C]CN)c1 + [H]     451.1
C-H   COC(=O)c1cccc(C=C[CH]N)c1 + [H]    306.1
N-H   COC(=O)c1cccc(C=CC[NH])c1 + [H]    418.8
C-H   COC(=O)c1[c]c(C=CCN)ccc1 + [H]     473.3